# Computed conformers (gas phase, atoms numbered as in the SMILES, hydrogens last, ±0.1 kcal/mol)

## COC(=O)/C=C/[C@@H]1C[C@@H]1C

| conformer | shape | relative energy (kcal/mol) |
| --- | --- | --- |
| 1 | C1-O2-C3-O4 0°; O2-C3-C5-C6 179°; C5-C6-C7-C8 -6° | 0.00 |
| 2 | C1-O2-C3-O4 -1°; O2-C3-C5-C6 -1°; C5-C6-C7-C8 -8° | 0.61 |

## COC(=O)/C=C/[C@@H]1C[C@H]1C

| conformer | shape | relative energy (kcal/mol) |
| --- | --- | --- |
| 1 | C1-O2-C3-O4 0°; O2-C3-C5-C6 180°; C5-C6-C7-C8 27° | 0.00 |
| 2 | C1-O2-C3-O4 0°; O2-C3-C5-C6 179°; C5-C6-C7-C8 2° | 0.06 |
| 3 | C1-O2-C3-O4 0°; O2-C3-C5-C6 1°; C5-C6-C7-C8 33° | 0.65 |
| 4 | C1-O2-C3-O4 0°; O2-C3-C5-C6 0°; C5-C6-C7-C8 73° | 0.96 |

## COC(=O)/C=C\[C@@H]1C[C@H]1C

| conformer | shape | relative energy (kcal/mol) |
| --- | --- | --- |
| 1 | C1-O2-C3-O4 0°; O2-C3-C5-C6 178°; C5-C6-C7-C8 -147° | 0.00 |
| 2 | C1-O2-C3-O4 0°; O2-C3-C5-C6 -4°; C5-C6-C7-C8 -147° | 1.69 |

## CP(C)[C@@H]1C[C@@H]1/C=C\c1cccs1

| conformer | shape | relative energy (kcal/mol) |
| --- | --- | --- |
| 1 | C1-P2-C4-C5 158°; C5-C6-C7-C8 -175°; C7-C8-C9-C10 -176° | 0.00 |
| 2 | C1-P2-C4-C5 -104°; C5-C6-C7-C8 -173°; C7-C8-C9-C10 -179° | 0.02 |
| 3 | C1-P2-C4-C5 156°; C5-C6-C7-C8 178°; C7-C8-C9-C10 22° | 0.68 |
| 4 | C1-P2-C4-C5 -96°; C5-C6-C7-C8 134°; C7-C8-C9-C10 -36° | 1.69 |
| 5 | C1-P2-C4-C5 164°; C5-C6-C7-C8 66°; C7-C8-C9-C10 13° | 3.15 |

## CP(C)[C@@H]1C[C@H]1/C=C/c1cccs1

| conformer | shape | relative energy (kcal/mol) |
| --- | --- | --- |
| 1 | C1-P2-C4-C5 -96°; C5-C6-C7-C8 -147°; C7-C8-C9-C10 -180° | 0.00 |
| 2 | C1-P2-C4-C5 163°; C5-C6-C7-C8 -148°; C7-C8-C9-C10 -4° | 1.19 |
| 3 | C1-P2-C4-C5 164°; C5-C6-C7-C8 93°; C7-C8-C9-C10 -177° | 1.33 |
| 4 | C1-P2-C4-C5 -95°; C5-C6-C7-C8 91°; C7-C8-C9-C10 6° | 2.42 |
| 5 | C1-P2-C4-C5 -96°; C5-C6-C7-C8 -21°; C7-C8-C9-C10 -18° | 2.42 |

## O=C(Cc1ccccc1)C[C@@H](O)c1ccco1

| conformer | shape | relative energy (kcal/mol) |
| --- | --- | --- |
| 1 | O1-C2-C3-C4 -102°; C2-C3-C4-C5 -114°; O1-C2-C10-C11 31°; C2-C10-C11-O12 -60°; C10-C11-O12-H28 50°; hydrogen bond O12-H···O1 1.96 Å | 0.00 |
| 2 | O1-C2-C3-C4 126°; C2-C3-C4-C5 -71°; O1-C2-C10-C11 67°; C2-C10-C11-O12 -64°; C10-C11-O12-H28 34°; hydrogen bond O12-H···O1 2.01 Å | 1.10 |
| 3 | O1-C2-C3-C4 -106°; C2-C3-C4-C5 66°; O1-C2-C10-C11 -4°; C2-C10-C11-O12 61°; C10-C11-O12-H28 -64°; hydrogen bond O12-H···O1 2.10 Å | 1.36 |
| 4 | O1-C2-C3-C4 -101°; C2-C3-C4-C5 68°; O1-C2-C10-C11 -2°; C2-C10-C11-O12 62°; C10-C11-O12-H28 -64°; hydrogen bond O12-H···O1 2.12 Å | 1.37 |
| 5 | O1-C2-C3-C4 121°; C2-C3-C4-C5 108°; O1-C2-C10-C11 41°; C2-C10-C11-O12 -65°; C10-C11-O12-H28 49°; hydrogen bond O12-H···O1 1.99 Å | 1.41 |